Computed conformers (gas phase, atoms numbered as in the SMILES, hydrogens last, from a machine-learned potential, ±0.004 eV):

O=C(CCO[C@@]12CCC[C@@H]1CCC2)N[C@H]1CCCC[C@@H](CO)C1

| conformer | shape | ΔE (eV) |
| --- | --- | --- |
| 1 | O1-C2-C3-C4 169°; C2-C3-C4-O5 68°; C3-C4-O5-C6 161°; C4-O5-C6-C7 53°; O1-C2-N14-C15 4°; hydrogen bond N14-H···O5 2.20 Å; hydrogen bond N14-H···O22 2.13 Å | 0.000 |
| 2 | O1-C2-C3-C4 -166°; C2-C3-C4-O5 -52°; C3-C4-O5-C6 -87°; C4-O5-C6-C7 63°; O1-C2-N14-C15 -10°; hydrogen bond N14-H···O5 1.91 Å | 0.023 |
| 3 | O1-C2-C3-C4 93°; C2-C3-C4-O5 61°; C3-C4-O5-C6 154°; C4-O5-C6-C7 175°; O1-C2-N14-C15 -11°; hydrogen bond N14-H···O22 2.20 Å | 0.023 |
| 4 | O1-C2-C3-C4 34°; C2-C3-C4-O5 -179°; C3-C4-O5-C6 174°; C4-O5-C6-C7 60°; O1-C2-N14-C15 2° | 0.036 |
| 5 | O1-C2-C3-C4 88°; C2-C3-C4-O5 62°; C3-C4-O5-C6 -177°; C4-O5-C6-C7 55°; O1-C2-N14-C15 -13° | 0.065 |

O=C(S)/C=C/[C@H](O)F

| conformer | shape | ΔE (eV) |
| --- | --- | --- |
| 1 | O1-C2-S3-H9 0°; O1-C2-C4-C5 4°; C4-C5-C6-O7 -9°; C5-C6-O7-H13 172° | 0.000 |
| 2 | O1-C2-S3-H9 0°; O1-C2-C4-C5 -1°; C4-C5-C6-O7 127°; C5-C6-O7-H13 170° | 0.006 |
| 3 | O1-C2-S3-H9 0°; O1-C2-C4-C5 -179°; C4-C5-C6-O7 -12°; C5-C6-O7-H13 171° | 0.023 |
| 4 | O1-C2-S3-H9 0°; O1-C2-C4-C5 1°; C4-C5-C6-O7 -128°; C5-C6-O7-H13 173° | 0.025 |
| 5 | O1-C2-S3-H9 -179°; O1-C2-C4-C5 8°; C4-C5-C6-O7 -8°; C5-C6-O7-H13 171° | 0.057 |

13
O=C(S)/C=C/[C@H](O)F conformer 1, 0.000 eV
O -0.918 -1.260 -2.159
C -1.263 -0.335 -1.469
S -2.717 0.641 -1.799
C -0.541 0.127 -0.257
C 0.614 -0.441 0.083
C 1.408 -0.044 1.282
O 0.888 1.099 1.844
F 2.716 0.182 0.877
H -3.044 -0.059 -2.891
H -0.966 0.934 0.324
H 1.024 -1.240 -0.521
H 1.467 -0.861 2.005
H 1.329 1.257 2.681

13
O=C(S)/C=C/[C@H](O)F conformer 2, 0.006 eV
O -2.309 -0.854 0.901
C -1.395 -0.250 1.402
S -1.358 0.213 3.122
C -0.181 0.198 0.674
C -0.041 -0.089 -0.618
C 1.139 0.327 -1.431
O 1.655 -0.795 -2.046
F 2.099 0.908 -0.624
H -2.548 -0.337 3.386
H 0.574 0.749 1.218
H -0.810 -0.647 -1.136
H 0.865 1.096 -2.158
H 2.312 -0.519 -2.690

13
O=C(S)/C=C/[C@H](O)F conformer 3, 0.023 eV
O 2.051 -0.017 2.270
C 0.935 -0.040 1.815
S -0.516 -0.107 2.861
C 0.684 -0.019 0.356
C -0.528 -0.032 -0.195
C -0.759 -0.018 -1.671
O 0.408 0.269 -2.335
F -1.713 0.953 -1.944
H 0.221 -0.116 3.976
H 1.577 0.013 -0.252
H -1.430 -0.061 0.404
H -1.201 -0.958 -2.010
H 0.270 0.133 -3.275

13
O=C(S)/C=C/[C@H](O)F conformer 4, 0.025 eV
O -2.198 1.440 0.005
C -1.520 0.966 -0.869
S -1.922 1.094 -2.602
C -0.262 0.211 -0.640
C 0.186 0.004 0.596
C 1.447 -0.740 0.875
O 1.172 -1.728 1.793
F 2.369 0.147 1.413
H -3.040 1.794 -2.381
H 0.271 -0.159 -1.508
H -0.359 0.380 1.452
H 1.906 -1.131 -0.035
H 1.951 -2.278 1.900

O=C(S)/C=C\[C@H](O)F

| conformer | shape | ΔE (eV) |
| --- | --- | --- |
| 1 | O1-C2-S3-H9 1°; O1-C2-C4-C5 -16°; C4-C5-C6-O7 51°; C5-C6-O7-H13 -53°; hydrogen bond O7-H···O1 1.77 Å | 0.000 |
| 2 | O1-C2-S3-H9 0°; O1-C2-C4-C5 1°; C4-C5-C6-O7 -128°; C5-C6-O7-H13 169° | 0.033 |
| 3 | O1-C2-S3-H9 178°; O1-C2-C4-C5 -30°; C4-C5-C6-O7 63°; C5-C6-O7-H13 -54°; hydrogen bond O7-H···O1 1.83 Å | 0.059 |
| 4 | O1-C2-S3-H9 -178°; O1-C2-C4-C5 20°; C4-C5-C6-O7 -114°; C5-C6-O7-H13 167° | 0.094 |
| 5 | O1-C2-S3-H9 -178°; O1-C2-C4-C5 18°; C4-C5-C6-O7 -79°; C5-C6-O7-H13 79°; hydrogen bond O7-H···O1 2.09 Å | 0.094 |

13
O=C(S)/C=C\[C@H](O)F conformer 1, 0.000 eV
O -1.045 -1.122 0.816
C -0.429 -1.331 -0.207
S -0.727 -2.758 -1.215
C 0.641 -0.476 -0.766
C 0.901 0.793 -0.429
C 0.180 1.682 0.563
O -0.011 1.161 1.805
F -1.039 2.019 -0.025
H -1.699 -3.222 -0.421
H 1.237 -0.936 -1.544
H 1.711 1.279 -0.959
H 0.726 2.614 0.687
H -0.445 0.298 1.695

13
O=C(S)/C=C\[C@H](O)F conformer 2, 0.033 eV
O -0.578 1.491 1.000
C -0.910 0.367 1.283
S -2.018 0.003 2.634
C -0.484 -0.875 0.591
C 0.354 -0.939 -0.447
C 1.049 0.197 -1.126
O 0.789 0.080 -2.476
F 2.412 0.028 -0.903
H -2.159 1.288 2.977
H -0.903 -1.793 0.982
H 0.592 -1.906 -0.874
H 0.789 1.171 -0.727
H 1.067 0.887 -2.914

13
O=C(S)/C=C\[C@H](O)F conformer 3, 0.059 eV
O -0.367 0.439 1.803
C -0.319 -0.651 1.274
S -1.124 -2.011 2.073
C 0.396 -0.935 0.008
C 0.564 -0.049 -0.981
C 0.028 1.365 -1.049
O 0.508 2.205 -0.087
F -1.359 1.285 -0.982
H -0.843 -2.929 1.142
H 0.796 -1.933 -0.107
H 1.118 -0.376 -1.852
H 0.264 1.809 -2.012
H 0.338 1.781 0.770

13
O=C(S)/C=C\[C@H](O)F conformer 4, 0.094 eV
O -0.919 -1.304 1.176
C 0.119 -1.526 0.602
S 1.063 -2.963 1.072
C 0.684 -0.684 -0.483
C 0.342 0.589 -0.694
C -0.622 1.406 0.105
O -1.700 1.692 -0.705
F 0.036 2.587 0.434
H 2.096 -2.766 0.247
H 1.424 -1.142 -1.124
H 0.804 1.134 -1.508
H -0.915 0.942 1.041
H -2.412 2.035 -0.161

CS(=O)(=O)/C=C\C=C\C(=O)O

| conformer | shape | ΔE (eV) |
| --- | --- | --- |
| 1 | C1-S2-C5-C6 100°; C5-C6-C7-C8 -179°; C7-C8-C9-O10 180°; C8-C9-O11-H19 180° | 0.000 |
| 2 | C1-S2-C5-C6 -78°; C5-C6-C7-C8 176°; C7-C8-C9-O10 3°; C8-C9-O11-H19 -180° | 0.006 |
| 3 | C1-S2-C5-C6 180°; C5-C6-C7-C8 -180°; C7-C8-C9-O10 -180°; C8-C9-O11-H19 180° | 0.074 |
| 4 | C1-S2-C5-C6 -179°; C5-C6-C7-C8 -180°; C7-C8-C9-O10 0°; C8-C9-O11-H19 -180° | 0.086 |

19
CS(=O)(=O)/C=C\C=C\C(=O)O conformer 1, 0.000 eV
C 1.181 0.773 -2.708
S 0.502 1.764 -1.414
O 0.218 3.060 -1.953
O 1.351 1.627 -0.268
C -1.056 1.004 -1.109
C -1.352 0.144 -0.121
C -0.467 -0.396 0.896
C -0.934 -1.270 1.801
C -0.103 -1.878 2.855
O -0.527 -2.658 3.671
O 1.184 -1.482 2.821
H 1.344 -0.234 -2.336
H 0.505 0.782 -3.558
H 2.127 1.242 -2.972
H -1.813 1.328 -1.809
H -2.380 -0.200 -0.076
H 0.566 -0.085 0.915
H -1.968 -1.586 1.811
H 1.622 -1.934 3.552

19
CS(=O)(=O)/C=C\C=C\C(=O)O conformer 2, 0.006 eV
C -1.684 1.388 -1.713
S -0.418 2.276 -0.859
O -0.746 2.263 0.535
O -0.199 3.514 -1.545
C 1.025 1.297 -1.134
C 1.326 0.163 -0.484
C 0.532 -0.493 0.539
C 0.903 -1.673 1.056
C 0.062 -2.334 2.075
O -0.996 -1.930 2.483
O 0.627 -3.482 2.504
H -2.593 1.972 -1.586
H -1.423 1.312 -2.764
H -1.796 0.407 -1.258
H 1.669 1.703 -1.900
H 2.250 -0.334 -0.761
H -0.373 -0.022 0.898
H 1.811 -2.177 0.754
H 0.023 -3.851 3.161

19
CS(=O)(=O)/C=C\C=C\C(=O)O conformer 3, 0.074 eV
C 2.901 2.125 -0.264
S 1.267 1.460 -0.257
O 0.527 2.096 0.793
O 0.760 1.499 -1.598
C 1.552 -0.223 0.190
C 0.559 -1.113 0.324
C -0.853 -0.840 0.130
C -1.770 -1.805 0.295
C -3.218 -1.600 0.117
O -4.039 -2.471 0.271
O -3.543 -0.342 -0.237
H 3.329 2.036 0.730
H 3.498 1.610 -1.011
H 2.782 3.172 -0.531
H 2.586 -0.495 0.348
H 0.824 -2.127 0.600
H -1.164 0.157 -0.150
H -1.493 -2.812 0.576
H -4.504 -0.329 -0.326

19
CS(=O)(=O)/C=C\C=C\C(=O)O conformer 4, 0.086 eV
C -0.220 -2.928 2.243
S -0.204 -1.870 0.831
O -1.527 -1.835 0.283
O 0.897 -2.252 -0.003
C 0.152 -0.298 1.549
C 0.246 0.825 0.824
C 0.076 0.921 -0.613
C 0.196 2.095 -1.249
C 0.021 2.177 -2.713
O -0.235 1.258 -3.446
O 0.188 3.444 -3.151
H 0.758 -2.915 2.716
H -1.005 -2.610 2.923
H -0.437 -3.920 1.854
H 0.294 -0.296 2.621
H 0.471 1.746 1.349
H -0.151 0.032 -1.189
H 0.421 3.012 -0.722
H 0.059 3.415 -4.108

O=[N+]([O-])N1C[C@H]1CCl

| conformer | shape | ΔE (eV) |
| --- | --- | --- |
| 1 | O1-N2-N4-C5 128°; C5-C6-C7-Cl8 154° | 0.000 |
| 2 | O1-N2-N4-C5 129°; C5-C6-C7-Cl8 23° | 0.001 |
| 3 | O1-N2-N4-C5 46°; C5-C6-C7-Cl8 -89° | 0.018 |
| 4 | O1-N2-N4-C5 39°; C5-C6-C7-Cl8 162° | 0.085 |

13
O=[N+]([O-])N1C[C@H]1CCl conformer 1, 0.000 eV
O 2.175 -1.276 0.472
N 1.872 -0.569 -0.463
O 2.617 -0.050 -1.269
N 0.470 -0.397 -0.695
C 0.061 1.002 -0.807
C -0.241 0.216 0.423
C -1.611 -0.319 0.681
Cl -1.538 -1.763 1.718
H 0.847 1.740 -0.750
H -0.702 1.177 -1.551
H 0.360 0.428 1.297
H -2.221 0.419 1.194
H -2.089 -0.607 -0.251

13
O=[N+]([O-])N1C[C@H]1CCl conformer 2, 0.001 eV
O -0.959 -1.072 -2.164
N -0.545 0.049 -1.950
O -0.195 0.871 -2.770
N -0.551 0.466 -0.586
C 0.722 1.018 -0.120
C 0.297 -0.352 0.272
C -0.249 -0.743 1.614
Cl -0.945 0.625 2.507
H 1.506 1.103 -0.858
H 0.608 1.840 0.568
H 0.803 -1.166 -0.233
H -1.036 -1.481 1.492
H 0.544 -1.159 2.230

13
O=[N+]([O-])N1C[C@H]1CCl conformer 3, 0.018 eV
O -2.266 0.536 0.968
N -1.199 1.060 0.723
O -1.014 2.129 0.178
N -0.025 0.403 1.194
C 0.017 -1.035 0.943
C 0.858 -0.115 0.136
C 0.509 0.114 -1.303
Cl 1.345 -1.112 -2.291
H 0.441 -1.610 1.751
H -0.848 -1.461 0.455
H 1.905 -0.001 0.378
H -0.557 0.003 -1.486
H 0.833 1.090 -1.646

13
O=[N+]([O-])N1C[C@H]1CCl conformer 4, 0.085 eV
O -1.469 -1.221 -1.520
N -1.262 -0.078 -1.161
O -1.161 0.903 -1.862
N -1.201 0.171 0.248
C -0.537 -0.877 1.013
C 0.157 0.415 0.768
C 1.349 0.420 -0.137
Cl 1.731 2.062 -0.706
H -0.996 -1.086 1.967
H -0.200 -1.734 0.448
H 0.167 1.171 1.541
H 2.219 0.066 0.410
H 1.203 -0.211 -1.011

CC(=O)O[C@](N)(O)C[S@](C)=O

| conformer | shape | ΔE (eV) |
| --- | --- | --- |
| 1 | C1-C2-O4-C5 180°; C2-O4-C5-N6 -58°; O4-C5-N6-H15 50°; O4-C5-O7-H17 -72°; O4-C5-C8-S9 48°; hydrogen bond N6-H···O3 2.22 Å; hydrogen bond O7-H···O11 1.86 Å | 0.000 |
| 2 | C1-C2-O4-C5 178°; C2-O4-C5-N6 -57°; O4-C5-N6-H15 -71°; O4-C5-O7-H17 -114°; O4-C5-C8-S9 148°; hydrogen bond N6-H···O3 2.17 Å; hydrogen bond O7-H···O11 1.75 Å | 0.083 |
| 3 | C1-C2-O4-C5 173°; C2-O4-C5-N6 59°; O4-C5-N6-H15 -68°; O4-C5-O7-H17 -71°; O4-C5-C8-S9 53°; hydrogen bond N6-H···O3 2.13 Å; hydrogen bond O7-H···O11 1.84 Å | 0.124 |
| 4 | C1-C2-O4-C5 176°; C2-O4-C5-N6 -59°; O4-C5-N6-H15 175°; O4-C5-O7-H17 81°; O4-C5-C8-S9 167°; hydrogen bond N6-H···O11 2.11 Å; hydrogen bond N6-H···O3 2.17 Å | 0.137 |
| 5 | C1-C2-O4-C5 173°; C2-O4-C5-N6 -68°; O4-C5-N6-H15 -68°; O4-C5-O7-H17 -74°; O4-C5-C8-S9 47°; hydrogen bond O7-H···O11 1.89 Å | 0.158 |